# Reaction energies (computed, isolated molecules, 298.15 K, ±1.8 to 6 kJ/mol)

reaction	type	heat of reaction (kJ/mol)	ΔG (kJ/mol)	log10 K
CCOc1ccc(SCc2ccccc2C)c2c1CCC2(N)SC + methane, C = ethane, CC + COc1ccc(SCc2ccccc2C)c2c1CCC2(N)SC	exchange of groups with methane	15.5	12.2	-2.1
CCOc1ccc(SCc2ccccc2C)c2c1CCC2(N)SC + chlorine, ClCl = CCOc1ccc(SCc2cc(Cl)ccc2C)c2c1CCC2(N)SC + hydrogen chloride, Cl	chlorination of the aromatic ring	-136.6	-133.1	23.3
CCOc1ccc(SCc2ccccc2C)c2c1CCC2(N)SC + chlorine, ClCl = CSC1(N)CCc2c(OCCCl)ccc(SCc3ccccc3C)c21 + hydrogen chloride, Cl	chlorination of a saturated carbon	-121.2	-116.3	20.4
CCOc1ccc(SCc2ccccc2C)c2c1CCC2(N)SC + nitric acid, O[N+](=O)[O-] = CCOc1cc([N+](=O)[O-])c(SCc2ccccc2C)c2c1CCC2(N)SC + water, O	nitration of the aromatic ring with nitric acid	-110.5	-104.6	18.3
CCOc1ccc(SCc2ccccc2C)c2c1CCC2(N)SC + chlorine, ClCl = CCOc1ccc(SCc2cccc(Cl)c2C)c2c1CCC2(N)SC + hydrogen chloride, Cl	chlorination of the aromatic ring	-125.5	-122.7	21.5
CCOc1ccc(SCc2ccccc2C)c2c1CCC2(N)SC + chlorine, ClCl = CCOc1ccc(SCc2ccccc2C)c2c1CCC2(N)SCCl + hydrogen chloride, Cl	chlorination of a saturated carbon	-124.6	-120.2	21.1
CCOc1ccc(SCc2ccccc2C)c2c1CCC2(N)SC + hydrogen peroxide, OO = CCOc1ccc(SCc2ccccc2C)c2c1CCC2(N)S(C)=O + water, O	oxidation of the sulfur atom with hydrogen peroxide	-231.9	-224.8	39.4
CCOc1ccc(SCc2ccccc2C)c2c1CCC2(N)SC + hydrogen peroxide, OO = CCOc1ccc(S(=O)Cc2ccccc2C)c2c1CCC2(N)SC + water, O	oxidation of the sulfur atom with hydrogen peroxide	-221.5	-215.7	37.8
CN(C)C1C=N1 + chlorine, ClCl = CN(CCl)C1C=N1 + hydrogen chloride, Cl	chlorination of a saturated carbon	-138.4	-137.9	24.2
CN(C)C1C=N1 + hydrogen, [H][H] = CN(C)C1CN1	hydrogenation of the C=N bond	-143.6	-105.0	18.4
CN(C)C1C=N1 + chlorine, ClCl = CN(C)C1(Cl)C=N1 + hydrogen chloride, Cl	chlorination of a saturated carbon	-136.9	-134.1	23.5
COc1cscn1 + chlorine, ClCl = COc1csc(Cl)n1 + hydrogen chloride, Cl	chlorination of the aromatic ring	-111.1	-109.6	19.2
COc1cscn1 + nitric acid, O[N+](=O)[O-] = COc1csc([N+](=O)[O-])n1 + water, O	nitration of the aromatic ring with nitric acid	-101.6	-96.2	16.9
COc1cscn1 + nitric acid, O[N+](=O)[O-] = COc1ncsc1[N+](=O)[O-] + water, O	nitration of the aromatic ring with nitric acid	-98.4	-92.4	16.2
COc1cscn1 + chlorine, ClCl = COc1ncsc1Cl + hydrogen chloride, Cl	chlorination of the aromatic ring	-98.1	-96.8	17.0
COc1cscn1 + chlorine, ClCl = ClCOc1cscn1 + hydrogen chloride, Cl	chlorination of a saturated carbon	-125.9	-122.9	21.5
C=CCOC(=O)c1ccccc1 + methane, C = ethylene, C=C + CCOC(=O)c1ccccc1	exchange of groups with methane	13.9	9.3	-1.6
C=CCOC(=O)c1ccccc1 + chlorine, ClCl = C=CCOC(=O)c1ccc(Cl)cc1 + hydrogen chloride, Cl	chlorination of the aromatic ring	-122.8	-121.7	21.3
C=CCOC(=O)c1ccccc1 + chlorine, ClCl = C=CC(Cl)OC(=O)c1ccccc1 + hydrogen chloride, Cl	chlorination of a saturated carbon	-124.5	-121.8	21.3
C=CCOC(=O)c1ccccc1 + hydrogen, [H][H] = CCCOC(=O)c1ccccc1	hydrogenation of the C=C bond	-133.2	-97.7	17.1
C=CCOC(=O)c1ccccc1 + nitric acid, O[N+](=O)[O-] = C=CCOC(=O)c1ccccc1[N+](=O)[O-] + water, O	nitration of the aromatic ring with nitric acid	-100.1	-94.4	16.5
C=CCOC(=O)c1ccccc1 + hydrogen bromide, Br = O=C(OCCCBr)c1ccccc1	addition of hydrogen bromide to the C=C bond	-77.0	-30.0	5.3
C=CCOC(=O)c1ccccc1 + hydrogen bromide, Br = CC(Br)COC(=O)c1ccccc1	addition of hydrogen bromide to the C=C bond	-84.6	-37.6	6.6
C=CCOC(=O)c1ccccc1 + water, O = CC(O)COC(=O)c1ccccc1	addition of water to the C=C bond	-59.3	-9.7	1.7
C=CC1CCN(NC(C)=O)C1 + hydrogen chloride, Cl = CC(=O)NN1CCC(C(C)Cl)C1	addition of hydrogen chloride to the C=C bond	-73.3	-26.4	4.6
C=CC1CCN(NC(C)=O)C1 + water, O = CC(=O)NN1CCC(C(C)O)C1	addition of water to the C=C bond	-50.7	-3.1	0.5
C=CC1CCN(NC(C)=O)C1 + chlorine, ClCl = C=CC1CCN(NC(=O)CCl)C1 + hydrogen chloride, Cl	chlorination of a saturated carbon	-109.4	-104.2	18.3
C=CC1CCN(NC(C)=O)C1 + hydrogen chloride, Cl = CC(=O)NN1CCC(CCCl)C1	addition of hydrogen chloride to the C=C bond	-61.4	-16.9	3.0
C=CC1CCN(NC(C)=O)C1 + methane, C = C=CC1CCN(NC=O)C1 + ethane, CC	exchange of groups with methane	38.0	36.1	-6.3
C=CC1CCN(NC(C)=O)C1 + hydrogen, [H][H] = CCC1CCN(NC(C)=O)C1	hydrogenation of the C=C bond	-125.4	-88.6	15.5
C=CC1CCN(NC(C)=O)C1 + water, O = C=CC1CCN(N)C1 + acetic acid, CC(=O)O	hydrolysis of the C(=O)-N bond	17.9	10.4	-1.8
C=CC1CCN(NC(C)=O)C1 + water, O = CC(=O)NN1CCC(CCO)C1	addition of water to the C=C bond	-43.7	7.3	-1.3
COOC(C)CCO = COOC(C)CC=O + hydrogen, [H][H]	loss of hydrogen from the alcohol	74.8	38.0	-6.7
COOC(C)CCO + methane, C = ethanol, CCO + COOC(C)C	exchange of groups with methane	14.6	4.5	-0.8
COOC(C)CCO = C=CC(C)OOC + water, O	loss of water	42.8	-4.4	0.8
COOC(C)CCO + chlorine, ClCl = COOC(CCl)CCO + hydrogen chloride, Cl	chlorination of a saturated carbon	-114.2	-112.9	19.8
COOC(C)CCO + hydrogen, [H][H] = CC(O)CCO + methanol, CO	reduction of the peroxide with hydrogen	-284.2	-297.9	52.2
COOC(C)CCO + chlorine, ClCl = COOC(C)(Cl)CCO + hydrogen chloride, Cl	chlorination of a saturated carbon	-140.0	-134.6	23.6
CC1C(=O)OCC1[SiH3] + chlorine, ClCl = CC1(Cl)C(=O)OCC1[SiH3] + hydrogen chloride, Cl	chlorination of a saturated carbon	-122.1	-117.3	20.6
CC1C(=O)OCC1[SiH3] + chlorine, ClCl = O=C1OCC([SiH3])C1CCl + hydrogen chloride, Cl	chlorination of a saturated carbon	-114.0	-111.2	19.5
CS(=O)(=O)C1NC(=O)C1C#N + chlorine, ClCl = N#CC1C(=O)NC1S(=O)(=O)CCl + hydrogen chloride, Cl	chlorination of a saturated carbon	-93.1	-89.6	15.7
CS(=O)(=O)C1NC(=O)C1C#N + chlorine, ClCl = CS(=O)(=O)C1(Cl)NC(=O)C1C#N + hydrogen chloride, Cl	chlorination of a saturated carbon	-113.5	-109.2	19.1
CS(=O)(=O)C1NC(=O)C1C#N + water, O = CS(=O)(=O)C1NC(=O)C1C(N)=O	addition of water to the C≡N bond	-107.4	-59.6	10.4
CS(=O)(=O)C1NC(=O)C1C#N + methane, C = hydrogen cyanide, C#N + CC1C(=O)NC1S(C)(=O)=O	exchange of groups with methane	9.3	7.4	-1.3
CSCOC(=O)NCC(F)(F)F + water, O = CSCO + O=C(O)NCC(F)(F)F	hydrolysis of the C(=O)-O bond	7.7	-0.3	0.1
CSCOC(=O)NCC(F)(F)F + chlorine, ClCl = CSCOC(=O)NC(Cl)C(F)(F)F + hydrogen chloride, Cl	chlorination of a saturated carbon	-109.1	-104.9	18.4
CSCOC(=O)NCC(F)(F)F + methane, C = CCNC(=O)OCSC + fluoroform, FC(F)F	exchange of groups with methane	28.5	19.6	-3.4
CSCOC(=O)NCC(F)(F)F + water, O = CSCOC(=O)O + NCC(F)(F)F	hydrolysis of the C(=O)-N bond	29.2	22.2	-3.9
CSCOC(=O)NCC(F)(F)F + hydrogen peroxide, OO = CS(=O)COC(=O)NCC(F)(F)F + water, O	oxidation of the sulfur atom with hydrogen peroxide	-202.4	-195.2	34.2
CSCOC(=O)NCC(F)(F)F + chlorine, ClCl = O=C(NCC(F)(F)F)OCSCCl + hydrogen chloride, Cl	chlorination of a saturated carbon	-114.2	-108.7	19.1
CSCOC(=O)NCC(F)(F)F + methane, C = CC(F)(F)F + CNC(=O)OCSC	exchange of groups with methane	6.9	-4.6	0.8
CC(=O)NCNC(=O)C(N)C(N)=O + methane, C = ethane, CC + NC(=O)C(N)C(=O)NCNC=O	exchange of groups with methane	39.6	38.4	-6.7
CC(=O)NCNC(=O)C(N)C(N)=O + chlorine, ClCl = CC(=O)NCNC(=O)C(N)(Cl)C(N)=O + hydrogen chloride, Cl	chlorination of a saturated carbon	-115.9	-111.7	19.6
CC(=O)NCNC(=O)C(N)C(N)=O + chlorine, ClCl = CC(=O)NC(Cl)NC(=O)C(N)C(N)=O + hydrogen chloride, Cl	chlorination of a saturated carbon	-112.5	-109.1	19.1
CC(=O)NCNC(=O)C(N)C(N)=O + water, O = acetic acid, CC(=O)O + NCNC(=O)C(N)C(N)=O	hydrolysis of the C(=O)-N bond	22.1	15.7	-2.7
CC(=O)NCNC(=O)C(N)C(N)=O + water, O = CC(=O)NCNC(=O)C(N)C(=O)O + ammonia, N	hydrolysis of the C(=O)-N bond	14.4	15.3	-2.7
ClCCCc1ccncc1 = C=CCc1ccncc1 + hydrogen chloride, Cl	loss of hydrogen chloride	66.4	20.5	-3.6
ClCCCc1ccncc1 + chlorine, ClCl = ClCCCc1ccncc1Cl + hydrogen chloride, Cl	chlorination of the aromatic ring	-123.4	-120.1	21.0
ClCCCc1ccncc1 + chlorine, ClCl = ClCC(Cl)Cc1ccncc1 + hydrogen chloride, Cl	chlorination of a saturated carbon	-123.8	-119.9	21.0
ClCCCc1ccncc1 + chlorine, ClCl = ClCCCc1ccnc(Cl)c1 + hydrogen chloride, Cl	chlorination of the aromatic ring	-129.6	-126.6	22.2
ClCCCc1ccncc1 + nitric acid, O[N+](=O)[O-] = O=[N+]([O-])c1cnccc1CCCCl + water, O	nitration of the aromatic ring with nitric acid	-110.9	-103.8	18.2
ClCCCc1ccncc1 + nitric acid, O[N+](=O)[O-] = O=[N+]([O-])c1cc(CCCCl)ccn1 + water, O	nitration of the aromatic ring with nitric acid	-121.5	-114.8	20.1
ClCCCc1ccncc1 + methane, C = CCCCl + Cc1ccncc1	exchange of groups with methane	13.7	0.6	-0.1
ClCCCc1ccncc1 + methane, C = chloroethane, CCCl + CCc1ccncc1	exchange of groups with methane	14.8	3.4	-0.6
C#CCC(=O)OCCl + chlorine, ClCl = C#CCC(=O)OC(Cl)Cl + hydrogen chloride, Cl	chlorination of a saturated carbon	-106.2	-104.2	18.2
C#CCC(=O)OCCl + water, O = C#CCC(=O)OCO + hydrogen chloride, Cl	exchange of chlorine for hydroxyl	-12.8	-8.6	1.5
C#CCC(=O)OCCl + hydrogen, [H][H] = C=CCC(=O)OCCl	hydrogenation of the C#C bond to C=C	-179.0	-142.7	25.0
C#CCC(=O)OCCl + water, O = carboxymethylacetylene, C#CCC(=O)O + OCCl	hydrolysis of the C(=O)-O bond	1.3	-4.8	0.8
C#CCC(=O)OCCl + methane, C = acetylene, C#C + CCC(=O)OCCl	exchange of groups with methane	15.2	14.2	-2.5
C#CCC(=O)OCCl + methane, C = ethylacetylene, C#CCC + O=COCCl	exchange of groups with methane	33.2	24.3	-4.3
C#CCC(=O)OCCl + chlorine, ClCl = C#CC(Cl)C(=O)OCCl + hydrogen chloride, Cl	chlorination of a saturated carbon	-91.1	-88.5	15.5